Bonds broken and formed (computed, gas phase, 298.15 K, bond dissociation enthalpies in kJ/mol, machine-learned potential, ±2 kJ/mol):

CSC(O)C=CC(C)=O + hydrogen peroxide (OO) -> acetic acid (CC(=O)O) + CSC(O)C=CO
Broken: C-C in CSC(O)C=CC(C)=O 405.5, O-O in hydrogen peroxide (OO) 209.5
Formed: C-O in acetic acid (CC(=O)O) 457.5, C-O in CSC(O)C=CO 458.7
ΔH = 615.0 - 916.2 = -301.2 kJ/mol